Computed positions (Å) and forces (eV/Å, ±0.009), a distorted molecule. Atoms in the order of the SMILES, hydrogens last

CC#C/C(O)=C\C(=O)CC(F)(F)F

Energy above the relaxed shape: 6.752 eV

| atom | x (Å) | y (Å) | z (Å) | Fx (eV/Å) | Fy (eV/Å) | Fz (eV/Å) |
| --- | --- | --- | --- | --- | --- | --- |
| C1 | -2.191 | 1.024 | 3.390 | -7.512 | -3.799 | -9.529 |
| C2 | -1.397 | 1.130 | 2.208 | 5.050 | 1.493 | -4.617 |
| C3 | -0.536 | 1.307 | 1.253 | -9.742 | -2.730 | 10.197 |
| C4 | 0.265 | 1.637 | 0.338 | -0.311 | -12.291 | -10.549 |
| O5 | 0.984 | 2.535 | 0.303 | 8.524 | 11.819 | -0.210 |
| C6 | 0.683 | 0.718 | -0.940 | -8.245 | -0.775 | 8.145 |
| C7 | -0.010 | -0.506 | -1.032 | -1.713 | -4.489 | 2.514 |
| O8 | -0.867 | -1.154 | -0.105 | 3.893 | 3.738 | -4.480 |
| C9 | 0.443 | -1.432 | -2.280 | 1.899 | -1.610 | 8.556 |
| C10 | 1.827 | -2.100 | -1.961 | -1.460 | 1.296 | -3.634 |
| F11 | 2.788 | -1.194 | -1.870 | 0.678 | 0.512 | -0.178 |
| F12 | 2.138 | -2.914 | -3.053 | -0.075 | 0.642 | 1.074 |
| F13 | 1.875 | -2.812 | -0.912 | -0.296 | -1.451 | 1.857 |
| H14 | -1.742 | 1.072 | 4.184 | 4.694 | 0.893 | 8.546 |
| H15 | -3.104 | 1.628 | 3.245 | 0.646 | 0.296 | 0.594 |
| H16 | -2.708 | -0.060 | 3.266 | 1.255 | 2.012 | 0.687 |
| H17 | 0.819 | 3.209 | 0.939 | -0.073 | 0.976 | 1.096 |
| H18 | 1.431 | 1.023 | -1.459 | 4.462 | 1.930 | -3.435 |
| H19 | 0.450 | -0.838 | -3.017 | 0.409 | 3.727 | -6.037 |
| H20 | -0.246 | -2.175 | -2.248 | -2.082 | -2.188 | -0.598 |